# Enthalpies of isomers (calculated, gas phase, 298.15 K, ±0.8 kJ/mol)

## C6H9NO

isomer                 enthalpy above the lowest of these (kJ/mol)
CC[C@@H]1O[C@H]1CC#N   0.0
CC[C@@H]1O[C@@H]1CC#N  4.4

## C7H12O2

isomer                    enthalpy above the lowest of these (kJ/mol)
CC[C@@H]1C[C@H]1C(=O)OC   0.0
CC[C@@H]1C[C@@H]1C(=O)OC  4.4